**Computed torsional energies (isolated molecules, the rest relaxed at each angle, atoms numbered as in the SMILES, hydrogens last, ±0.4 kJ/mol)**

COC=C=CC[SiH3]

C4-C5-C6-Si7 angle (degrees): relative energy (kJ/mol)
-150: 8.1
-120: 1.3
-90: 0.6
-60: 4.4
-30: 4.4
0: 1.8
30: 4.4
60: 4.4
90: 0.6
120: 1.3
150: 8.1
180: 13.8

CO[C@@H]1COC(=O)C1

C1-O2-C3-C4 angle (degrees): relative energy (kJ/mol)
-150: 3.7
-120: 8.6
-90: 1.3
-60: 2.8
-30: 12.2
0: 18.5
30: 13.0
60: 4.4
90: 14.2
120: 17.8
150: 9.2
180: 0.3

C#CC[C@@H]1C=CCCC1

C2-C3-C4-C5 angle (degrees): relative energy (kJ/mol)
-150: 6.4
-120: 15.4
-90: 7.0
-60: 0.0
-30: 10.4
0: 21.1
30: 11.7
60: 1.7
90: 10.0
120: 20.9
150: 11.1
180: 0.1

C[C@@H](O)c1ccncc1

C1-C2-C4-C5 angle (degrees): relative energy (kJ/mol)
-150: 11.5
-120: 3.5
-90: 0.0
-60: 2.0
-30: 6.9
0: 10.3
30: 11.8
60: 3.6
90: 0.0
120: 1.9
150: 6.6
180: 10.3